**Enthalpies of isomers (computed, isolated molecules, 298.15 K)**

**C16H27NO5S2 (±0.015 eV)**

isomer,ΔH relative to the lowest isomer listed (eV)
CO[C@@]12CCC[C@@H]1[C@@H](CCC[C@@]1(C(=O)S(C)(=O)=O)CCSC1)ON2,0.000
CO[C@@]12CCC[C@@H]1[C@@H](CCC[C@]1(C(=O)S(C)(=O)=O)CCSC1)ON2,0.075
CO[C@@]12CCC[C@@H]1[C@H](CCC[C@@]1(C(=O)S(C)(=O)=O)CCSC1)ON2,0.133
CO[C@@]12CCC[C@@H]1[C@H](CCC[C@]1(C(=O)S(C)(=O)=O)CCSC1)ON2,0.193

**C13H11N5O4S (±0.014 eV)**

isomer,ΔH relative to the lowest isomer listed (eV)
COC(=O)c1cc(/C=N/O)c(NC(=O)c2cncnn2)cc1S,0.000
COC(=O)c1cc(/C=N\O)c(NC(=O)c2cncnn2)cc1S,0.215

**C13H24N6O (±0.04 eV)**

isomer,ΔH relative to the lowest isomer listed (eV)
CCN(C(=O)N[C@@H]1C[C@@H](NC)CN1)[C@H](N)c1cc[nH]c1,0.000
CNc1nc(NN)c(NC(=O)C2CCCCCCC2)[nH]1,0.589

**C9H12N2O (±0.01 eV)**

isomer,ΔH relative to the lowest isomer listed (eV)
C#C/C=C\N[C@@H](C=C)NC(C)=O,0.000
C#C/C=C/N[C@@H](C=C)NC(C)=O,0.097

**C8H13NO3 (±0.02 eV)**

isomer,ΔH relative to the lowest isomer listed (eV)
CC(=O)CC(=O)O/N=C/C(C)C,0.000
O=C(CC1CCC1)O/N=C/CO,1.098

**C5H8O2S (±0.008 eV)**

isomer,ΔH relative to the lowest isomer listed (eV)
CSC(=O)/C=C/CO,0.000
CSC(=O)/C=C\CO,0.026

**C12H14O2S (±0.03 eV)**

isomer,ΔH relative to the lowest isomer listed (eV)
CSCOC(=O)[C@@H]1CCc2ccccc21,0.000
CS[C@@H]1CC[C@@H](Oc2ccccc2)C1=O,0.901

**C17H32N2O2Si (±0.04 eV)**

isomer,ΔH relative to the lowest isomer listed (eV)
C[Si](C)(C)C1(C(=O)C[C@@H]2CC[C@@H]3N[C@@H]3OCN2)CCCCC1,0.000
C#C[C@@H](N1CC[C@@H](OCOC)C1)N(C1CCCC1)[Si](C)(C)C,1.435